## Calculated isomers (gas phase, 298.15 K)

### C13H11F3O (±3 kJ/mol)

isomer	enthalpy above the lowest of these (kJ/mol)
FC(F)(F)c1ccc([C@H]2[C@H]3[C@@H]2[C@H]3[C@H]2CO2)cc1	350.5
C#CCCO/C=C/c1ccc(C(F)(F)F)cc1	271.5
C#CC[C@H](C=O)Cc1ccc(C(F)(F)F)cc1	208.0
FC(F)(F)/C=C/C=C/C=C\Oc1ccccc1	187.8
CC(=O)CC#CCc1ccc(C(F)(F)F)cc1	182.1
O=C/C(=C/c1ccc(C(F)(F)F)cc1)C1CC1	165.5
O/C=C/C=C/C=C/c1ccc(C(F)(F)F)cc1	141.2
C=C(C)C(=C=O)Cc1ccc(C(F)(F)F)cc1	135.7
O=C1C=CC[C@H](c2ccc(C(F)(F)F)cc2)C1	44.9
OCCc1cccc2cc(C(F)(F)F)ccc12	0.0

### C5H8O2S (±0.8 kJ/mol)

isomer	enthalpy above the lowest of these (kJ/mol)
CC(=O)O[C@H]1C[C@H]1S	1.2
CC(=O)O[C@H]1C[C@@H]1S	0.0

### C6H8O5 (±2 kJ/mol)

isomer	enthalpy above the lowest of these (kJ/mol)
CC(=O)CC(=O)OOC(C)=O	246.0
CC(=O)O/C=C\OCC(=O)O	108.1
O=C(O)C[C@H](C(=O)O)[C@H]1CO1	68.4
CC(=O)[C@H](O)C(=O)CC(=O)O	21.5
COC(=O)/C=C(\O)CC(=O)O	1.6
CC(=O)CC(=O)OCC(=O)O	0.0

### C12H22OS (±1 kJ/mol)

isomer	enthalpy above the lowest of these (kJ/mol)
CCO[C@H]1CCCS[C@@H]2CCC[C@@H]2C1	11.3
CCO[C@H]1CCCS[C@H]2CCC[C@@H]2C1	3.9
CCO[C@H]1CCCS[C@@H]2CCC[C@H]2C1	0.6
CCO[C@H]1CCCS[C@H]2CCC[C@H]2C1	0.0